Bond dissociation enthalpies (computed, gas phase, 298.15 K, from a machine-learned potential, ±0.5 kcal/mol)

COC(=O)c1cnoc1

bond  radicals formed           bond dissociation enthalpy (kcal/mol)
C-O   [CH3] + [O]C(=O)c1cnoc1   89.8
C-H   [CH2]OC(=O)c1cnoc1 + [H]  99.6
C-O   C[O] + O=[C]c1cnoc1       101.2
C-C   CO[C]=O + [c]1cnoc1       115.4
C-H   COC(=O)c1[c]noc1 + [H]    118.3
C-H   COC(=O)c1[c]onc1 + [H]    119.5

CCC(C)CCC=O

bond  radicals formed         bond dissociation enthalpy (kcal/mol)
C-C   [CH2]C(C)CC + [CH2]C=O  82.3
C-C   [CH2]CC(C)CC + [CH]=O   83.6
C-C   [CH2]C + C[CH]CCC=O     86.3
C-C   C[CH]CC + [CH2]CC=O     86.7
C-C   CC[CH]CCC=O + [CH3]     87.8
C-C   [CH3] + [CH2]C(C)CCC=O  88.7
C-H   CCC(C)CC[C]=O + [H]     89.1
C-H   CCC(C)C[CH]C=O + [H]    89.7
C-H   CC[C](C)CCC=O + [H]     97.0
C-H   CCC(C)[CH]CC=O + [H]    98.6
C-H   C[CH]C(C)CCC=O + [H]    98.6
C-H   [CH2]CC(C)CCC=O + [H]   100.6
C-H   [CH2]C(CC)CCC=O + [H]   101.0

CCCC(=O)C(C)C

bond  radicals formed           bond dissociation enthalpy (kcal/mol)
C-C   C[CH]C(=O)CCC + [CH3]     80.2
C-C   CCC[C]=O + C[CH]C         81.7
C-C   [CH2]C + [CH2]C(=O)C(C)C  83.4
C-C   [CH2]CC + CC(C)[C]=O      83.5
C-H   CCCC(=O)[C](C)C + [H]     89.2
C-C   [CH3] + [CH2]CC(=O)C(C)C  89.6
C-H   CC[CH]C(=O)C(C)C + [H]    91.9
C-H   C[CH]CC(=O)C(C)C + [H]    98.7
C-H   [CH2]C(C)C(=O)CCC + [H]   101.2
C-H   [CH2]CCC(=O)C(C)C + [H]   101.6

NC(=O)c1cc[nH]c1

bond  radicals formed            bond dissociation enthalpy (kcal/mol)
N-H   NC(=O)C1=C[N]C=C1 + [H]    96.9
C-N   [NH2] + O=[C]c1cc[nH]c1    97.2
C-C   N[C]=O + [c]1cc[nH]c1      109.1
N-H   [NH]C(=O)c1cc[nH]c1 + [H]  109.9
C-H   NC(=O)c1[c]c[nH]c1 + [H]   118.7
C-H   NC(=O)c1c[c][nH]c1 + [H]   119.9
C-H   NC(=O)c1[c][nH]cc1 + [H]   119.9